**Electron affinities of radicals (calculated, isolated molecules, 298.15 K, from a machine-learned potential, ±2 kJ/mol)**

| radical | anion | electron affinity (kJ/mol) |
| --- | --- | --- |
| [CH2]C(=O)NCCCB(O)O | [CH2-]C(=O)NCCCB(O)O | 204.3 |
| CC(=O)[N]CCCB(O)O | CC(=O)[N-]CCCB(O)O | 315.4 |
| CC(=O)NCCCB([O])O | CC(=O)NCCCB([O-])O | 338.1 |